Tautomers (computed, gas phase, 298.15 K, from a machine-learned potential, ±0.5 kcal/mol)

tautomer A: tautomer B; ΔH (A to B) (kcal/mol); ΔG (A to B) (kcal/mol)
CCCC(=O)N=C[N+](=O)[O-]: CCCC(=O)N=C=[N+]([O-])O; 38.2; 36.9
CCCC(=O)N=C[N+](=O)[O-]: CCC=C(O)N=C[N+](=O)[O-]; 12.2; 11.7
CCCC(=O)N=C[N+](=O)[O-]: CCC=C(O)N=C=[N+]([O-])O; 50.9; 49.6
Nc1ncnc2cc(C(F)(F)F)ccc12: N=c1[nH]cnc2cc(C(F)(F)F)ccc12; 7.4; 7.5
Nc1ncnc2cc(C(F)(F)F)ccc12: N=c1nc[nH]c2cc(C(F)(F)F)ccc12; 11.1; 11.0
CC(=O)c1ccnc(F)n1: C=C(O)c1ccnc(F)n1; 7.3; 8.1
CC(C)(C)c1ccccc1C(N)=O: CC(C)(C)c1ccccc1C(=N)O; 12.9; 13.1
CC(=O)Nc1ncccc1[SiH3]: C=C(O)Nc1ncccc1[SiH3]; 20.5; 20.4
CC(=O)Nc1ncccc1[SiH3]: CC(=O)N=c1[nH]cccc1[SiH3]; 4.5; 4.4
CC(=O)Nc1ncccc1[SiH3]: CC(O)=Nc1ncccc1[SiH3]; 2.9; 3.2
CC(=O)Nc1ncccc1[SiH3]: C=C(O)N=c1[nH]cccc1[SiH3]; 29.7; 30.1
C#CC1CNC1=O: C#CC1=C(O)NC1; 24.1; 24.3
C#CC1CNC1=O: C#CC1CN=C1O; 15.7; 16.1